## Effects of one substituent (computed, isolated molecules, 298.15 K, ±0.5 kcal/mol)

### Bond dissociation enthalpy

{"substituent": "vinyl", "molecule": "C=CCOC(=O)C(N)O", "product": "C=C[CH]OC(=O)C(N)O + [H]", "bond_dissociation_enthalpy_kcal_per_mol": 85.3}
{"substituent": "ethynyl", "molecule": "C#CCOC(=O)C(N)O", "product": "C#C[CH]OC(=O)C(N)O + [H]", "bond_dissociation_enthalpy_kcal_per_mol": 88.0}
{"substituent": "acetyl", "molecule": "CC(=O)COC(=O)C(N)O", "product": "CC(=O)[CH]OC(=O)C(N)O + [H]", "bond_dissociation_enthalpy_kcal_per_mol": 90.3}
{"substituent": "cyano", "molecule": "N#CCOC(=O)C(N)O", "product": "N#C[CH]OC(=O)C(N)O + [H]", "bond_dissociation_enthalpy_kcal_per_mol": 91.2}
{"substituent": "methoxycarbonyl", "molecule": "COC(=O)COC(=O)C(N)O", "product": "COC(=O)[CH]OC(=O)C(N)O + [H]", "bond_dissociation_enthalpy_kcal_per_mol": 94.7}
{"substituent": "methylthio", "molecule": "CSCOC(=O)C(N)O", "product": "CS[CH]OC(=O)C(N)O + [H]", "bond_dissociation_enthalpy_kcal_per_mol": 95.4}
{"substituent": "carbamoyl", "molecule": "NC(=O)COC(=O)C(N)O", "product": "NC(=O)[CH]OC(=O)C(N)O + [H]", "bond_dissociation_enthalpy_kcal_per_mol": 95.6}
{"substituent": "cyclopropyl", "molecule": "NC(O)C(=O)OCC1CC1", "product": "NC(O)C(=O)O[CH]C1CC1 + [H]", "bond_dissociation_enthalpy_kcal_per_mol": 96.6}
{"substituent": "mercapto", "molecule": "NC(O)C(=O)OCS", "product": "NC(O)C(=O)O[CH]S + [H]", "bond_dissociation_enthalpy_kcal_per_mol": 97.1}
{"substituent": "amino", "molecule": "NCOC(=O)C(N)O", "product": "N[CH]OC(=O)C(N)O + [H]", "bond_dissociation_enthalpy_kcal_per_mol": 97.3}
{"substituent": "acetamido", "molecule": "CC(=O)NCOC(=O)C(N)O", "product": "CC(=O)N[CH]OC(=O)C(N)O + [H]", "bond_dissociation_enthalpy_kcal_per_mol": 98.3}
{"substituent": "methyl", "molecule": "CCOC(=O)C(N)O", "product": "C[CH]OC(=O)C(N)O + [H]", "bond_dissociation_enthalpy_kcal_per_mol": 98.3}
{"substituent": "aminomethyl", "molecule": "NCCOC(=O)C(N)O", "product": "NC[CH]OC(=O)C(N)O + [H]", "bond_dissociation_enthalpy_kcal_per_mol": 99.1}
{"substituent": "isopropyl", "molecule": "CC(C)COC(=O)C(N)O", "product": "CC(C)[CH]OC(=O)C(N)O + [H]", "bond_dissociation_enthalpy_kcal_per_mol": 99.1}
{"substituent": "tert-butyl", "molecule": "CC(C)(C)COC(=O)C(N)O", "product": "CC(C)(C)[CH]OC(=O)C(N)O + [H]", "bond_dissociation_enthalpy_kcal_per_mol": 99.4}
{"substituent": "hydroxymethyl", "molecule": "NC(O)C(=O)OCCO", "product": "NC(O)C(=O)O[CH]CO + [H]", "bond_dissociation_enthalpy_kcal_per_mol": 99.7}
{"substituent": "H", "molecule": "COC(=O)C(N)O", "product": "[CH2]OC(=O)C(N)O + [H]", "bond_dissociation_enthalpy_kcal_per_mol": 100.0}
{"substituent": "trifluoromethyl", "molecule": "NC(O)C(=O)OCC(F)(F)F", "product": "NC(O)C(=O)O[CH]C(F)(F)F + [H]", "bond_dissociation_enthalpy_kcal_per_mol": 100.6}
{"substituent": "methylsulfonyl", "molecule": "CS(=O)(=O)COC(=O)C(N)O", "product": "CS(=O)(=O)[CH]OC(=O)C(N)O + [H]", "bond_dissociation_enthalpy_kcal_per_mol": 100.7}
{"substituent": "fluoro", "molecule": "NC(O)C(=O)OCF", "product": "NC(O)C(=O)O[CH]F + [H]", "bond_dissociation_enthalpy_kcal_per_mol": 101.9}

### Proton affinity

{"substituent": "nitro", "molecule": "CS(=O)(=O)c1c[nH]c([N+](=O)[O-])n1", "product": "CS(=O)(=O)c1c[nH]c([N+](=O)[O-])[nH+]1", "proton_affinity_kcal_per_mol": 200.2}
{"substituent": "fluoro", "molecule": "CS(=O)(=O)c1c[nH]c(F)n1", "product": "CS(=O)(=O)c1c[nH]c(F)[nH+]1", "proton_affinity_kcal_per_mol": 206.6}
{"substituent": "methylsulfonyl", "molecule": "CS(=O)(=O)c1c[nH]c(S(C)(=O)=O)n1", "product": "CS(=O)(=O)c1c[nH]c(S(C)(=O)=O)[nH+]1", "proton_affinity_kcal_per_mol": 207.7}
{"substituent": "carbamoyl", "molecule": "CS(=O)(=O)c1c[nH]c(C(N)=O)n1", "product": "CS(=O)(=O)c1c[nH]c(C(N)=O)[nH+]1", "proton_affinity_kcal_per_mol": 208.4}
{"substituent": "carboxy", "molecule": "CS(=O)(=O)c1c[nH]c(C(=O)O)n1", "product": "CS(=O)(=O)c1c[nH]c(C(=O)O)[nH+]1", "proton_affinity_kcal_per_mol": 210.6}
{"substituent": "bromo", "molecule": "CS(=O)(=O)c1c[nH]c(Br)n1", "product": "CS(=O)(=O)c1c[nH]c(Br)[nH+]1", "proton_affinity_kcal_per_mol": 212.6}
{"substituent": "chloro", "molecule": "CS(=O)(=O)c1c[nH]c(Cl)n1", "product": "CS(=O)(=O)c1c[nH]c(Cl)[nH+]1", "proton_affinity_kcal_per_mol": 213.4}
{"substituent": "mercapto", "molecule": "CS(=O)(=O)c1c[nH]c(S)n1", "product": "CS(=O)(=O)c1c[nH]c(S)[nH+]1", "proton_affinity_kcal_per_mol": 215.6}
{"substituent": "H", "molecule": "CS(=O)(=O)c1c[nH]cn1", "product": "CS(=O)(=O)c1c[nH]c[nH+]1", "proton_affinity_kcal_per_mol": 217.9}
{"substituent": "acetamido", "molecule": "CC(=O)Nc1nc(S(C)(=O)=O)c[nH]1", "product": "CC(=O)Nc1[nH]cc(S(C)(=O)=O)[nH+]1", "proton_affinity_kcal_per_mol": 218.5}
{"substituent": "methylthio", "molecule": "CSc1nc(S(C)(=O)=O)c[nH]1", "product": "CSc1[nH]cc(S(C)(=O)=O)[nH+]1", "proton_affinity_kcal_per_mol": 219.4}
{"substituent": "vinyl", "molecule": "C=Cc1nc(S(C)(=O)=O)c[nH]1", "product": "C=Cc1[nH]cc(S(C)(=O)=O)[nH+]1", "proton_affinity_kcal_per_mol": 219.9}
{"substituent": "hydroxymethyl", "molecule": "CS(=O)(=O)c1c[nH]c(CO)n1", "product": "CS(=O)(=O)c1c[nH]c(CO)[nH+]1", "proton_affinity_kcal_per_mol": 220.4}
{"substituent": "methyl", "molecule": "Cc1nc(S(C)(=O)=O)c[nH]1", "product": "Cc1[nH]cc(S(C)(=O)=O)[nH+]1", "proton_affinity_kcal_per_mol": 220.9}
{"substituent": "amino", "molecule": "CS(=O)(=O)c1c[nH]c(N)n1", "product": "CS(=O)(=O)c1c[nH]c(N)[nH+]1", "proton_affinity_kcal_per_mol": 221.8}
{"substituent": "ethyl", "molecule": "CCc1nc(S(C)(=O)=O)c[nH]1", "product": "CCc1[nH]cc(S(C)(=O)=O)[nH+]1", "proton_affinity_kcal_per_mol": 222.2}
{"substituent": "cyclopropyl", "molecule": "CS(=O)(=O)c1c[nH]c(C2CC2)n1", "product": "CS(=O)(=O)c1c[nH]c(C2CC2)[nH+]1", "proton_affinity_kcal_per_mol": 222.6}
{"substituent": "phenyl", "molecule": "CS(=O)(=O)c1c[nH]c(-c2ccccc2)n1", "product": "CS(=O)(=O)c1c[nH]c(-c2ccccc2)[nH+]1", "proton_affinity_kcal_per_mol": 223.1}
{"substituent": "tert-butyl", "molecule": "CC(C)(C)c1nc(S(C)(=O)=O)c[nH]1", "product": "CC(C)(C)c1[nH]cc(S(C)(=O)=O)[nH+]1", "proton_affinity_kcal_per_mol": 224.4}
{"substituent": "benzyl", "molecule": "CS(=O)(=O)c1c[nH]c(Cc2ccccc2)n1", "product": "CS(=O)(=O)c1c[nH]c(Cc2ccccc2)[nH+]1", "proton_affinity_kcal_per_mol": 224.8}

{"substituent": "nitro", "molecule": "CN(C)c1cncc([N+](=O)[O-])c1", "product": "CN(C)c1c[nH+]cc([N+](=O)[O-])c1", "proton_affinity_kcal_per_mol": 220.7}
{"substituent": "methylsulfonyl", "molecule": "CN(C)c1cncc(S(C)(=O)=O)c1", "product": "CN(C)c1c[nH+]cc(S(C)(=O)=O)c1", "proton_affinity_kcal_per_mol": 225.0}
{"substituent": "fluoro", "molecule": "CN(C)c1cncc(F)c1", "product": "CN(C)c1c[nH+]cc(F)c1", "proton_affinity_kcal_per_mol": 227.3}
{"substituent": "chloro", "molecule": "CN(C)c1cncc(Cl)c1", "product": "CN(C)c1c[nH+]cc(Cl)c1", "proton_affinity_kcal_per_mol": 227.7}
{"substituent": "bromo", "molecule": "CN(C)c1cncc(Br)c1", "product": "CN(C)c1c[nH+]cc(Br)c1", "proton_affinity_kcal_per_mol": 228.0}
{"substituent": "carboxy", "molecule": "CN(C)c1cncc(C(=O)O)c1", "product": "CN(C)c1c[nH+]cc(C(=O)O)c1", "proton_affinity_kcal_per_mol": 228.7}
{"substituent": "carbamoyl", "molecule": "CN(C)c1cncc(C(N)=O)c1", "product": "CN(C)c1c[nH+]cc(C(N)=O)c1", "proton_affinity_kcal_per_mol": 229.4}
{"substituent": "acetyl", "molecule": "CC(=O)c1cncc(N(C)C)c1", "product": "CC(=O)c1c[nH+]cc(N(C)C)c1", "proton_affinity_kcal_per_mol": 229.4}
{"substituent": "ethynyl", "molecule": "C#Cc1cncc(N(C)C)c1", "product": "C#Cc1c[nH+]cc(N(C)C)c1", "proton_affinity_kcal_per_mol": 230.9}
{"substituent": "methoxycarbonyl", "molecule": "COC(=O)c1cncc(N(C)C)c1", "product": "COC(=O)c1c[nH+]cc(N(C)C)c1", "proton_affinity_kcal_per_mol": 231.1}
{"substituent": "mercapto", "molecule": "CN(C)c1cncc(S)c1", "product": "CN(C)c1c[nH+]cc(S)c1", "proton_affinity_kcal_per_mol": 231.2}
{"substituent": "acetoxy", "molecule": "CC(=O)Oc1cncc(N(C)C)c1", "product": "CC(=O)Oc1c[nH+]cc(N(C)C)c1", "proton_affinity_kcal_per_mol": 232.9}
{"substituent": "vinyl", "molecule": "C=Cc1cncc(N(C)C)c1", "product": "C=Cc1c[nH+]cc(N(C)C)c1", "proton_affinity_kcal_per_mol": 234.1}
{"substituent": "methylthio", "molecule": "CSc1cncc(N(C)C)c1", "product": "CSc1c[nH+]cc(N(C)C)c1", "proton_affinity_kcal_per_mol": 235.3}
{"substituent": "methyl", "molecule": "Cc1cncc(N(C)C)c1", "product": "Cc1c[nH+]cc(N(C)C)c1", "proton_affinity_kcal_per_mol": 235.5}
{"substituent": "hydroxymethyl", "molecule": "CN(C)c1cncc(CO)c1", "product": "CN(C)c1c[nH+]cc(CO)c1", "proton_affinity_kcal_per_mol": 235.7}
{"substituent": "ethyl", "molecule": "CCc1cncc(N(C)C)c1", "product": "CCc1c[nH+]cc(N(C)C)c1", "proton_affinity_kcal_per_mol": 236.1}
{"substituent": "isopropyl", "molecule": "CC(C)c1cncc(N(C)C)c1", "product": "CC(C)c1c[nH+]cc(N(C)C)c1", "proton_affinity_kcal_per_mol": 236.6}
{"substituent": "benzyl", "molecule": "CN(C)c1cncc(Cc2ccccc2)c1", "product": "CN(C)c1c[nH+]cc(Cc2ccccc2)c1", "proton_affinity_kcal_per_mol": 237.1}
{"substituent": "dimethylamino", "molecule": "CN(C)c1cncc(N(C)C)c1", "product": "CN(C)c1c[nH+]cc(N(C)C)c1", "proton_affinity_kcal_per_mol": 241.3}